Computed enthalpies of homolysis (isolated molecules, 298.15 K, machine-learned potential, ±0.02 eV)

**C[Si](C)(C)CN=[N+]=[N-]**

bond: radicals formed | enthalpy of homolysis (eV)
C-H: [CH2][Si](C)(C)CN=[N+]=[N-] + hydrogen atom, [H] | 4.389
C-Si: methyl radical, [CH3] + C[Si](C)CN=[N+]=[N-] | 4.050
C-H: C[Si](C)(C)[CH]N=[N+]=[N-] + hydrogen atom, [H] | 3.796
C-Si: C[Si](C)C + [CH2]N=[N+]=[N-] | 3.491
C-N: [CH2][Si](C)(C)C + [N]=[N+]=[N-] | 2.947

**Cc1ccc(CN=[N+]=[N-])cc1**

C-H: Cc1c[c]c(CN=[N+]=[N-])cc1 + hydrogen atom, [H] | 4.897
C-H: Cc1[c]cc(CN=[N+]=[N-])cc1 + hydrogen atom, [H] | 4.885
C-C: methyl radical, [CH3] + [N-]=[N+]=NCc1cc[c]cc1 | 4.492
C-C: Cc1cc[c]cc1 + [CH2]N=[N+]=[N-] | 4.100
C-H: [CH2]c1ccc(CN=[N+]=[N-])cc1 + hydrogen atom, [H] | 3.884
C-H: Cc1ccc([CH]N=[N+]=[N-])cc1 + hydrogen atom, [H] | 3.508
C-N: [CH2]c1ccc(C)cc1 + [N]=[N+]=[N-] | 2.587

**N#Cc1ccc(CN=[N+]=[N-])cc1**

C-C: [C]#N + [N-]=[N+]=NCc1cc[c]cc1 | 5.780
C-H: N#Cc1[c]cc(CN=[N+]=[N-])cc1 + hydrogen atom, [H] | 4.975
C-H: N#Cc1c[c]c(CN=[N+]=[N-])cc1 + hydrogen atom, [H] | 4.926
C-C: N#Cc1cc[c]cc1 + [CH2]N=[N+]=[N-] | 4.070
C-H: N#Cc1ccc([CH]N=[N+]=[N-])cc1 + hydrogen atom, [H] | 3.441
C-N: [CH2]c1ccc(C#N)cc1 + [N]=[N+]=[N-] | 2.514